## Bond lengths and angles (computed, isolated molecules, atoms numbered as in the SMILES, hydrogens last)

### Nc1csc([N+](=O)[O-])n1

| bond | length (Å) |
| --- | --- |
| N1-C2 | 1.382 |
| C2:C3 | 1.376 |
| C3:S4 | 1.710 |
| S4:C5 | 1.701 |
| C5-N6 | 1.455 |
| N6=O7 | 1.214 |
| N6-O8 | 1.227 |
| C5:N9 | 1.294 |
| N9:C2 | 1.366 |

| angle | value (degrees) |
| --- | --- |
| N1-C2-C3 | 127.0 |
| N1-C2-N9 | 117.9 |
| C3-C2-N9 | 115.0 |
| C2-C3-S4 | 110.3 |
| C3-S4-C5 | 87.9 |
| S4-C5-N6 | 119.4 |
| S4-C5-N9 | 117.8 |
| N6-C5-N9 | 122.8 |
| C5-N6-O7 | 118.2 |
| C5-N6-O8 | 115.4 |
| O7-N6-O8 | 126.4 |
| C5-N9-C2 | 108.9 |

### C#COCc1nnsn1

| bond | length (Å) |
| --- | --- |
| C1#C2 | 1.202 |
| C2-O3 | 1.306 |
| O3-C4 | 1.441 |
| C4-C5 | 1.492 |
| C5:N6 | 1.369 |
| N6:N7 | 1.292 |
| N7:S8 | 1.658 |
| S8:N9 | 1.615 |
| N9:C5 | 1.319 |

| angle | value (degrees) |
| --- | --- |
| C1-C2-O3 | 179.3 |
| C2-O3-C4 | 113.6 |
| O3-C4-C5 | 111.0 |
| C4-C5-N6 | 120.1 |
| C4-C5-N9 | 122.6 |
| N6-C5-N9 | 117.2 |
| C5-N6-N7 | 111.4 |
| N6-N7-S8 | 108.9 |
| N7-S8-N9 | 96.7 |
| S8-N9-C5 | 105.8 |

### O[C@@H](CS)c1ccc(F)cc1

| bond | length (Å) |
| --- | --- |
| O1-C2 | 1.411 |
| C2-C3 | 1.528 |
| C3-S4 | 1.814 |
| C2-C5 | 1.505 |
| C5:C6 | 1.392 |
| C6:C7 | 1.391 |
| C7:C8 | 1.382 |
| C8-F9 | 1.343 |
| C8:C10 | 1.383 |
| C10:C11 | 1.389 |
| C11:C5 | 1.394 |

| angle | value (degrees) |
| --- | --- |
| O1-C2-C3 | 110.8 |
| O1-C2-C5 | 108.9 |
| C3-C2-C5 | 109.8 |
| C2-C3-S4 | 112.8 |
| C2-C5-C6 | 120.2 |
| C2-C5-C11 | 120.6 |
| C6-C5-C11 | 119.2 |
| C5-C6-C7 | 120.9 |
| C6-C7-C8 | 118.3 |
| C7-C8-F9 | 118.8 |
| C7-C8-C10 | 122.3 |
| F9-C8-C10 | 118.9 |
| C8-C10-C11 | 118.6 |
| C10-C11-C5 | 120.6 |

### CNC1(C(=O)Oc2nc(C(F)(F)Cl)c(C)c(SC)c2F)CCC1

| bond | length (Å) |
| --- | --- |
| C1-N2 | 1.460 |
| N2-C3 | 1.443 |
| C3-C4 | 1.518 |
| C4=O5 | 1.197 |
| C4-O6 | 1.377 |
| O6-C7 | 1.374 |
| C7:N8 | 1.307 |
| N8:C9 | 1.334 |
| C9-C10 | 1.519 |
| C10-F11 | 1.347 |
| C10-F12 | 1.328 |
| C10-Cl13 | 1.776 |
| C9:C14 | 1.393 |
| C14-C15 | 1.502 |
| C14:C16 | 1.414 |
| C16-S17 | 1.753 |
| S17-C18 | 1.806 |
| C16:C19 | 1.386 |
| C19-F20 | 1.334 |
| C3-C21 | 1.543 |
| C21-C22 | 1.545 |
| C22-C23 | 1.545 |
| C23-C3 | 1.553 |
| C19:C7 | 1.387 |

| angle | value (degrees) |
| --- | --- |
| C1-N2-C3 | 112.6 |
| N2-C3-C4 | 114.0 |
| N2-C3-C21 | 116.4 |
| N2-C3-C23 | 115.8 |
| C4-C3-C21 | 110.8 |
| C4-C3-C23 | 108.5 |
| C21-C3-C23 | 88.4 |
| C3-C4-O5 | 127.7 |
| C3-C4-O6 | 109.9 |
| O5-C4-O6 | 122.4 |
| C4-O6-C7 | 115.2 |
| O6-C7-N8 | 117.4 |
| O6-C7-C19 | 119.5 |
| N8-C7-C19 | 123.1 |